# Conformers (computed, gas phase, atoms numbered as in the SMILES, hydrogens last, machine-learned potential, ±0.4 kJ/mol)

## NN[C@@H]1c2nn[nH]c2C[C@H]1C=O

conformer: shape | relative energy (kJ/mol)
1: H13-N1-N2-C3 159°; N1-N2-C3-C4 51°; C9-C10-C11-O12 -2° | 0.0
2: H13-N1-N2-C3 -157°; N1-N2-C3-C4 -173°; C9-C10-C11-O12 -4° | 3.3
3: H13-N1-N2-C3 33°; N1-N2-C3-C4 -59°; C9-C10-C11-O12 -1° | 4.0
4: H13-N1-N2-C3 76°; N1-N2-C3-C4 -72°; C9-C10-C11-O12 -5° | 6.9
5: H13-N1-N2-C3 -34°; N1-N2-C3-C4 -68°; C9-C10-C11-O12 -3° | 7.6

## NN[C@@H]1c2nn[nH]c2CC[C@@H](OC(F)(F)F)[C@@H]1NO

1: H20-N1-N2-C3 164°; N1-N2-C3-C4 57°; C10-C11-O12-C13 -128°; C11-O12-C13-F14 62°; C11-C17-N18-O19 144° | 0.0
2: H20-N1-N2-C3 -38°; N1-N2-C3-C4 -73°; C10-C11-O12-C13 -125°; C11-O12-C13-F14 180°; C11-C17-N18-O19 80°; hydrogen bond N1-H···N5 2.24 Å | 5.7
3: H20-N1-N2-C3 -82°; N1-N2-C3-C4 58°; C10-C11-O12-C13 -132°; C11-O12-C13-F14 -59°; C11-C17-N18-O19 -57° | 6.0
4: H20-N1-N2-C3 88°; N1-N2-C3-C4 -156°; C10-C11-O12-C13 -120°; C11-O12-C13-F14 61°; C11-C17-N18-O19 -57°; hydrogen bond N2-H···N5 2.21 Å | 9.1
5: H20-N1-N2-C3 42°; N1-N2-C3-C4 -151°; C10-C11-O12-C13 51°; C11-O12-C13-F14 171°; C11-C17-N18-O19 163° | 14.0

## NN[C@@H]1c2nn[nH]c2CC[C@@H](OC(F)(F)F)[C@H]1NO

1: H20-N1-N2-C3 -87°; N1-N2-C3-C4 45°; C10-C11-O12-C13 -110°; C11-O12-C13-F14 58°; C11-C17-N18-O19 -166° | 0.0
2: H20-N1-N2-C3 -86°; N1-N2-C3-C4 49°; C10-C11-O12-C13 -112°; C11-O12-C13-F14 59°; C11-C17-N18-O19 66° | 0.2
3: H20-N1-N2-C3 86°; N1-N2-C3-C4 -65°; C10-C11-O12-C13 -123°; C11-O12-C13-F14 -58°; C11-C17-N18-O19 -163° | 0.5
4: H20-N1-N2-C3 31°; N1-N2-C3-C4 -165°; C10-C11-O12-C13 -172°; C11-O12-C13-F14 156°; C11-C17-N18-O19 -160° | 4.9
5: H20-N1-N2-C3 -158°; N1-N2-C3-C4 -148°; C10-C11-O12-C13 -96°; C11-O12-C13-F14 58°; C11-C17-N18-O19 -157°; hydrogen bond N2-H···N5 2.22 Å | 6.1

## NN[C@@H]1c2nn[nH]c2CC[C@H](OC(F)(F)F)[C@H]1NO

1: H20-N1-N2-C3 -159°; N1-N2-C3-C4 -146°; C10-C11-O12-C13 102°; C11-O12-C13-F14 61°; C11-C17-N18-O19 71°; hydrogen bond N2-H···N5 2.14 Å | 0.0
2: H20-N1-N2-C3 -94°; N1-N2-C3-C4 58°; C10-C11-O12-C13 101°; C11-O12-C13-F14 64°; C11-C17-N18-O19 65° | 0.7
3: H20-N1-N2-C3 -73°; N1-N2-C3-C4 -142°; C10-C11-O12-C13 102°; C11-O12-C13-F14 -176°; C11-C17-N18-O19 -152°; hydrogen bond N2-H···N5 2.22 Å | 12.2
4: H20-N1-N2-C3 44°; N1-N2-C3-C4 -134°; C10-C11-O12-C13 103°; C11-O12-C13-F14 63°; C11-C17-N18-O19 -150°; hydrogen bond N2-H···N5 2.19 Å; hydrogen bond N18-H···O12 2.16 Å | 16.8
5: H20-N1-N2-C3 85°; N1-N2-C3-C4 -73°; C10-C11-O12-C13 113°; C11-O12-C13-F14 -59°; C11-C17-N18-O19 -162° | 17.9

## NN/C=C\[C@@H]1NC[C@@H]2CCCN[C@@]2(CCO)S1

1: H18-N1-N2-C3 83°; N1-N2-C3-C4 157°; C3-C4-C5-N6 -48°; N12-C13-C14-C15 55°; C13-C14-C15-O16 -68°; hydrogen bond N2-H···N6 2.18 Å; hydrogen bond O16-H···N12 2.00 Å | 0.0
2: H18-N1-N2-C3 83°; N1-N2-C3-C4 154°; C3-C4-C5-N6 -41°; N12-C13-C14-C15 77°; C13-C14-C15-O16 86°; hydrogen bond N2-H···N6 2.15 Å | 7.6
3: H18-N1-N2-C3 76°; N1-N2-C3-C4 177°; C3-C4-C5-N6 51°; N12-C13-C14-C15 55°; C13-C14-C15-O16 77°; hydrogen bond N2-H···O16 2.16 Å | 13.3
4: H18-N1-N2-C3 84°; N1-N2-C3-C4 156°; C3-C4-C5-N6 -47°; N12-C13-C14-C15 47°; C13-C14-C15-O16 173°; hydrogen bond N2-H···N6 2.17 Å | 14.8
5: H18-N1-N2-C3 -149°; N1-N2-C3-C4 -159°; C3-C4-C5-N6 -169°; N12-C13-C14-C15 176°; C13-C14-C15-O16 -64°; hydrogen bond N6-H···O16 2.17 Å | 20.9

## NN/C=C\N1CS[C@@](CCO)(NC(=O)n2cnnn2)C1

1: H21-N1-N2-C3 94°; N1-N2-C3-C4 -156°; C3-C4-N5-C6 166°; S7-C8-C9-C10 -49°; C8-C9-C10-O11 -57°; hydrogen bond N2-H···O11 2.07 Å | 0.0
2: H21-N1-N2-C3 84°; N1-N2-C3-C4 131°; C3-C4-N5-C6 167°; S7-C8-C9-C10 171°; C8-C9-C10-O11 62°; hydrogen bond O11-H···O14 2.00 Å | 1.7
3: H21-N1-N2-C3 84°; N1-N2-C3-C4 125°; C3-C4-N5-C6 167°; S7-C8-C9-C10 54°; C8-C9-C10-O11 63° | 9.6
4: H21-N1-N2-C3 -37°; N1-N2-C3-C4 128°; C3-C4-N5-C6 168°; S7-C8-C9-C10 -61°; C8-C9-C10-O11 -76° | 12.4
5: H21-N1-N2-C3 23°; N1-N2-C3-C4 12°; C3-C4-N5-C6 -142°; S7-C8-C9-C10 180°; C8-C9-C10-O11 174° | 27.6